**Calculated effects of one substituent (isolated molecules, 298.15 K, from a machine-learned potential, ±0.02 eV)**

**Bond dissociation enthalpy**

substituent: molecule; product; bond dissociation enthalpy (eV)
tert-butyl: Cc1cccc(NCC(C)(C)C)c1; Cc1cccc([N]CC(C)(C)C)c1 + [H]; 3.754
hydroxymethyl: Cc1cccc(NCCO)c1; Cc1cccc([N]CCO)c1 + [H]; 3.756
carbamoyl: Cc1cccc(NCC(N)=O)c1; Cc1cccc([N]CC(N)=O)c1 + [H]; 3.782
trifluoromethyl: Cc1cccc(NCC(F)(F)F)c1; Cc1cccc([N]CC(F)(F)F)c1 + [H]; 3.785
carboxy: Cc1cccc(NCC(=O)O)c1; Cc1cccc([N]CC(=O)O)c1 + [H]; 3.788
isopropyl: Cc1cccc(NCC(C)C)c1; Cc1cccc([N]CC(C)C)c1 + [H]; 3.795
ethyl: CCCNc1cccc(C)c1; CCC[N]c1cccc(C)c1 + [H]; 3.803
methyl: CCNc1cccc(C)c1; CC[N]c1cccc(C)c1 + [H]; 3.821
H: CNc1cccc(C)c1; C[N]c1cccc(C)c1 + [H]; 3.822
benzyl: Cc1cccc(NCCc2ccccc2)c1; Cc1cccc([N]CCc2ccccc2)c1 + [H]; 3.831
dimethylamino: Cc1cccc(NCN(C)C)c1; Cc1cccc([N]CN(C)C)c1 + [H]; 3.834
methylthio: CSCNc1cccc(C)c1; CSC[N]c1cccc(C)c1 + [H]; 3.836
cyano: Cc1cccc(NCC#N)c1; Cc1cccc([N]CC#N)c1 + [H]; 3.837
amino: Cc1cccc(NCN)c1; Cc1cccc([N]CN)c1 + [H]; 3.838
aminomethyl: Cc1cccc(NCCN)c1; Cc1cccc([N]CCN)c1 + [H]; 3.845
methylsulfonyl: Cc1cccc(NCS(C)(=O)=O)c1; Cc1cccc([N]CS(C)(=O)=O)c1 + [H]; 3.846
ethynyl: C#CCNc1cccc(C)c1; C#CC[N]c1cccc(C)c1 + [H]; 3.854
vinyl: C=CCNc1cccc(C)c1; C=CC[N]c1cccc(C)c1 + [H]; 3.855
cyclopropyl: Cc1cccc(NCC2CC2)c1; Cc1cccc([N]CC2CC2)c1 + [H]; 3.856
formyl: Cc1cccc(NCC=O)c1; Cc1cccc([N]CC=O)c1 + [H]; 3.872
phenyl: Cc1cccc(NCc2ccccc2)c1; Cc1cccc([N]Cc2ccccc2)c1 + [H]; 3.874
hydroxy: Cc1cccc(NCO)c1; Cc1cccc([N]CO)c1 + [H]; 3.877
mercapto: Cc1cccc(NCS)c1; Cc1cccc([N]CS)c1 + [H]; 3.880
acetamido: CC(=O)NCNc1cccc(C)c1; CC(=O)NC[N]c1cccc(C)c1 + [H]; 3.884
methoxy: COCNc1cccc(C)c1; COC[N]c1cccc(C)c1 + [H]; 3.898
acetyl: CC(=O)CNc1cccc(C)c1; CC(=O)C[N]c1cccc(C)c1 + [H]; 3.907
methoxycarbonyl: COC(=O)CNc1cccc(C)c1; COC(=O)C[N]c1cccc(C)c1 + [H]; 3.970
bromo: Cc1cccc(NCBr)c1; Cc1cccc([N]CBr)c1 + [H]; 3.971
fluoro: Cc1cccc(NCF)c1; Cc1cccc([N]CF)c1 + [H]; 3.979
chloro: Cc1cccc(NCCl)c1; Cc1cccc([N]CCl)c1 + [H]; 3.985
acetoxy: CC(=O)OCNc1cccc(C)c1; CC(=O)OC[N]c1cccc(C)c1 + [H]; 4.004
nitro: Cc1cccc(NC[N+](=O)[O-])c1; Cc1cccc([N]C[N+](=O)[O-])c1 + [H]; 4.038

tert-butyl: CC(C)(C)c1ccccc1C(=O)O; CC(C)(C)c1ccc[c]c1C(=O)O + [H]; 4.895
mercapto: O=C(O)c1ccccc1S; O=C(O)c1[c]cccc1S + [H]; 4.896
isopropyl: CC(C)c1ccccc1C(=O)O; CC(C)c1ccc[c]c1C(=O)O + [H]; 4.900
ethyl: CCc1ccccc1C(=O)O; CCc1ccc[c]c1C(=O)O + [H]; 4.905
bromo: O=C(O)c1ccccc1Br; O=C(O)c1[c]cccc1Br + [H]; 4.905
methyl: Cc1ccccc1C(=O)O; Cc1ccc[c]c1C(=O)O + [H]; 4.909
amino: Nc1ccccc1C(=O)O; Nc1ccc[c]c1C(=O)O + [H]; 4.909
benzyl: O=C(O)c1ccccc1Cc1ccccc1; O=C(O)c1[c]cccc1Cc1ccccc1 + [H]; 4.910
cyclopropyl: O=C(O)c1ccccc1C1CC1; O=C(O)c1[c]cccc1C1CC1 + [H]; 4.911
acetamido: CC(=O)Nc1ccccc1C(=O)O; CC(=O)Nc1ccc[c]c1C(=O)O + [H]; 4.912
vinyl: C=Cc1ccccc1C(=O)O; C=Cc1ccc[c]c1C(=O)O + [H]; 4.912
hydroxymethyl: O=C(O)c1ccccc1CO; O=C(O)c1[c]cccc1CO + [H]; 4.917
chloro: O=C(O)c1ccccc1Cl; O=C(O)c1[c]cccc1Cl + [H]; 4.919
hydroxy: O=C(O)c1ccccc1O; O=C(O)c1[c]cccc1O + [H]; 4.924
ethynyl: C#Cc1ccccc1C(=O)O; C#Cc1ccc[c]c1C(=O)O + [H]; 4.926
acetoxy: CC(=O)Oc1ccccc1C(=O)O; CC(=O)Oc1ccc[c]c1C(=O)O + [H]; 4.926
phenyl: O=C(O)c1ccccc1-c1ccccc1; O=C(O)c1[c]cccc1-c1ccccc1 + [H]; 4.927
methylthio: CSc1ccccc1C(=O)O; CSc1ccc[c]c1C(=O)O + [H]; 4.931
acetyl: CC(=O)c1ccccc1C(=O)O; CC(=O)c1ccc[c]c1C(=O)O + [H]; 4.932
carbamoyl: NC(=O)c1ccccc1C(=O)O; NC(=O)c1ccc[c]c1C(=O)O + [H]; 4.934
formyl: O=Cc1ccccc1C(=O)O; O=Cc1ccc[c]c1C(=O)O + [H]; 4.935
H: O=C(O)c1ccccc1; O=C(O)c1[c]cccc1 + [H]; 4.936
methoxycarbonyl: COC(=O)c1ccccc1C(=O)O; COC(=O)c1ccc[c]c1C(=O)O + [H]; 4.940
methylsulfonyl: CS(=O)(=O)c1ccccc1C(=O)O; CS(=O)(=O)c1ccc[c]c1C(=O)O + [H]; 4.943
carboxy: O=C(O)c1ccccc1C(=O)O; O=C(O)c1[c]cccc1C(=O)O + [H]; 4.943
aminomethyl: NCc1ccccc1C(=O)O; NCc1ccc[c]c1C(=O)O + [H]; 4.956
cyano: N#Cc1ccccc1C(=O)O; N#Cc1ccc[c]c1C(=O)O + [H]; 4.961
fluoro: O=C(O)c1ccccc1F; O=C(O)c1[c]cccc1F + [H]; 4.964
trifluoromethyl: O=C(O)c1ccccc1C(F)(F)F; O=C(O)c1[c]cccc1C(F)(F)F + [H]; 4.981
nitro: O=C(O)c1ccccc1[N+](=O)[O-]; O=C(O)c1[c]cccc1[N+](=O)[O-] + [H]; 4.984
methoxy: COc1ccccc1C(=O)O; COc1ccc[c]c1C(=O)O + [H]; 4.992
dimethylamino: CN(C)c1ccccc1C(=O)O; CN(C)c1ccc[c]c1C(=O)O + [H]; 4.992

**Proton affinity**

substituent: molecule; product; proton affinity (eV)
4-(trifluoromethyl)phenyl: CCC(Cc1ccc(C(F)(F)F)cc1)OC(C)=O; CCC(Cc1ccc(C(F)(F)F)cc1)[OH+]C(C)=O; 7.965
H: CCC(C)OC(C)=O; CCC(C)[OH+]C(C)=O; 7.969
4-pyridyl: CCC(Cc1ccncc1)OC(C)=O; CCC(Cc1ccncc1)[OH+]C(C)=O; 8.080
vinyl: C=CCC(CC)OC(C)=O; C=CCC(CC)[OH+]C(C)=O; 8.226
propargyl: C#CCCC(CC)OC(C)=O; C#CCCC(CC)[OH+]C(C)=O; 8.316
methoxy: CCC(COC)OC(C)=O; CCC(COC)[OH+]C(C)=O; 8.410
hydroxymethyl: CCC(CCO)OC(C)=O; CCC(CCO)[OH+]C(C)=O; 8.568